## Reaction energies (calculated, gas phase, 298.15 K, machine-learned potential, ±0.6 kcal/mol)

| reaction | type | reaction enthalpy (kcal/mol) | ΔG (kcal/mol) |
| --- | --- | --- | --- |
| FC(F)(F)C1=NCCO1 + chlorine, ClCl = FC(F)(F)C1=NCC(Cl)O1 + hydrogen chloride, Cl | chlorination of a saturated carbon | -30.4 | -29.2 |
| FC(F)(F)C1=NCCO1 + hydrogen, [H][H] = FC(F)(F)C1NCCO1 | hydrogenation of the C=N bond | -18.2 | -8.7 |
| FC(F)(F)C1=NCCO1 + chlorine, ClCl = FC(F)(F)C1=NC(Cl)CO1 + hydrogen chloride, Cl | chlorination of a saturated carbon | -28.9 | -27.8 |
| FC(F)(F)C1=NCCO1 + methane, C = CC1=NCCO1 + fluoroform, FC(F)F | exchange of groups with methane | -4.4 | -6.0 |
| FCC1=NCCO1 + methane, C = CC1=NCCO1 + fluoromethane, CF | exchange of groups with methane | 0.1 | -1.3 |
| FCC1=NCCO1 + hydrogen, [H][H] = FCC1NCCO1 | hydrogenation of the C=N bond | -13.9 | -4.7 |
| FCC1=NCCO1 + chlorine, ClCl = FCC1=NC(Cl)CO1 + hydrogen chloride, Cl | chlorination of a saturated carbon | -30.4 | -29.7 |
| FCC1=NCCO1 + chlorine, ClCl = FCC1=NCC(Cl)O1 + hydrogen chloride, Cl | chlorination of a saturated carbon | -31.4 | -30.7 |